Calculated positions (bohr), a relaxed molecule. Atoms in the order of the SMILES, hydrogens last

**C=C(CCO)CO/C=C/N(C)C**

Bonds of each atom but hydrogen, with their lengths:
C1: C2 2.524, H13 2.044, H14 2.045
C2: C1 2.524, C3 2.842, C6 2.839
C3: C2 2.842, C4 2.890, H15 2.066, H16 2.061
C4: C3 2.890, O5 2.674, H17 2.057, H18 2.062
O5: C4 2.674, H19 1.820
C6: C2 2.839, O7 2.699, H20 2.068, H21 2.059
O7: C6 2.699, C8 2.600
C8: O7 2.600, C9 2.532, H22 2.047
C9: C8 2.532, N10 2.634, H23 2.045
N10: C9 2.634, C11 2.729, C12 2.747
C11: N10 2.729, H24 2.059, H25 2.078, H26 2.056
C12: N10 2.747, H27 2.073, H28 2.057, H29 2.055

atom x y z
C1 -3.177 -0.993 -4.189
C2 -3.963 -0.888 -1.793
C3 -5.187 1.444 -0.725
C4 -3.447 2.988 0.990
O5 -1.240 3.802 -0.282
C6 -3.577 -3.119 -0.080
O7 -1.799 -2.643 1.894
C8 0.613 -2.261 1.003
C9 2.169 -0.696 2.245
N10 4.743 -0.363 1.797
C11 5.707 -1.587 -0.444
C12 5.553 2.252 2.025
H13 -3.431 0.587 -5.461
H14 -2.275 -2.670 -4.936
H15 -6.864 0.919 0.362
H16 -5.794 2.654 -2.279
H17 -4.428 4.696 1.583
H18 -2.963 1.902 2.675
H19 -0.214 2.323 -0.553
H20 -2.955 -4.753 -1.184
H21 -5.323 -3.609 0.896
H22 1.167 -3.399 -0.606
H23 1.427 0.373 3.823
H24 5.398 -3.619 -0.316
H25 4.800 -0.891 -2.179
H26 7.729 -1.242 -0.578
H27 4.856 3.437 0.473
H28 7.609 2.324 2.041
H29 4.856 3.032 3.794